## Calculated enthalpies of homolysis (gas phase, 298.15 K, from a machine-learned potential, ±2 kJ/mol)

### C#CCC=CC1CC1C1CCC1

{"bond": "C-H", "radicals_formed": "[C]#CCC=CC1CC1C1CCC1 + [H]", "enthalpy_of_homolysis_kj_per_mol": 559.4}
{"bond": "C-C", "radicals_formed": "[CH]=CCC#C + [CH]1CC1C1CCC1", "enthalpy_of_homolysis_kj_per_mol": 466.9}
{"bond": "C-H", "radicals_formed": "C#CC[C]=CC1CC1C1CCC1 + [H]", "enthalpy_of_homolysis_kj_per_mol": 460.6}
{"bond": "C-C", "radicals_formed": "[C]#C + [CH2]C=CC1CC1C1CCC1", "enthalpy_of_homolysis_kj_per_mol": 457.1}
{"bond": "C-H", "radicals_formed": "C#CCC=CC1[CH]C1C1CCC1 + [H]", "enthalpy_of_homolysis_kj_per_mol": 456.5}
{"bond": "C-H", "radicals_formed": "C#CCC=[C]C1CC1C1CCC1 + [H]", "enthalpy_of_homolysis_kj_per_mol": 452.2}
{"bond": "C-H", "radicals_formed": "C#CCC=CC1C[C]1C1CCC1 + [H]", "enthalpy_of_homolysis_kj_per_mol": 443.7}
{"bond": "C-H", "radicals_formed": "C#CCC=CC1CC1C1[CH]CC1 + [H]", "enthalpy_of_homolysis_kj_per_mol": 421.8}
{"bond": "C-H", "radicals_formed": "C#CCC=CC1CC1C1C[CH]C1 + [H]", "enthalpy_of_homolysis_kj_per_mol": 420.6}
{"bond": "C-C", "radicals_formed": "C#CCC=CC1[CH]C1 + [CH]1CCC1", "enthalpy_of_homolysis_kj_per_mol": 413.1}
{"bond": "C-H", "radicals_formed": "C#CCC=CC1CC1[C]1CCC1 + [H]", "enthalpy_of_homolysis_kj_per_mol": 406.8}
{"bond": "C-H", "radicals_formed": "C#CCC=C[C]1CC1C1CCC1 + [H]", "enthalpy_of_homolysis_kj_per_mol": 402.0}
{"bond": "C-C", "radicals_formed": "C#C[CH2] + [CH]=CC1CC1C1CCC1", "enthalpy_of_homolysis_kj_per_mol": 376.9}
{"bond": "C-H", "radicals_formed": "C#C[CH]C=CC1CC1C1CCC1 + [H]", "enthalpy_of_homolysis_kj_per_mol": 326.4}

### C#CCC=CC1CC1CCl

{"bond": "C-H", "radicals_formed": "[C]#CCC=CC1CC1CCl + [H]", "enthalpy_of_homolysis_kj_per_mol": 558.3}
{"bond": "C-C", "radicals_formed": "[CH]=CCC#C + ClCC1[CH]C1", "enthalpy_of_homolysis_kj_per_mol": 465.9}
{"bond": "C-C", "radicals_formed": "[C]#C + [CH2]C=CC1CC1CCl", "enthalpy_of_homolysis_kj_per_mol": 459.4}
{"bond": "C-H", "radicals_formed": "C#CC[C]=CC1CC1CCl + [H]", "enthalpy_of_homolysis_kj_per_mol": 458.9}
{"bond": "C-H", "radicals_formed": "C#CCC=CC1[CH]C1CCl + [H]", "enthalpy_of_homolysis_kj_per_mol": 455.9}
{"bond": "C-H", "radicals_formed": "C#CCC=[C]C1CC1CCl + [H]", "enthalpy_of_homolysis_kj_per_mol": 450.7}
{"bond": "C-H", "radicals_formed": "C#CCC=CC1C[C]1CCl + [H]", "enthalpy_of_homolysis_kj_per_mol": 446.6}
{"bond": "C-C", "radicals_formed": "C#CCC=CC1[CH]C1 + [CH2]Cl", "enthalpy_of_homolysis_kj_per_mol": 404.0}
{"bond": "C-H", "radicals_formed": "C#CCC=CC1CC1[CH]Cl + [H]", "enthalpy_of_homolysis_kj_per_mol": 402.7}
{"bond": "C-H", "radicals_formed": "C#CCC=C[C]1CC1CCl + [H]", "enthalpy_of_homolysis_kj_per_mol": 397.2}
{"bond": "C-C", "radicals_formed": "C#C[CH2] + [CH]=CC1CC1CCl", "enthalpy_of_homolysis_kj_per_mol": 378.7}
{"bond": "C-Cl", "radicals_formed": "C#CCC=CC1CC1[CH2] + [Cl]", "enthalpy_of_homolysis_kj_per_mol": 342.1}
{"bond": "C-H", "radicals_formed": "C#C[CH]C=CC1CC1CCl + [H]", "enthalpy_of_homolysis_kj_per_mol": 325.6}

### C(=CC1CC1)C1CCC1

{"bond": "C-C", "radicals_formed": "[CH]=CC1CCC1 + [CH]1CC1", "enthalpy_of_homolysis_kj_per_mol": 460.6}
{"bond": "C-H", "radicals_formed": "[CH]1CC1C=CC1CCC1 + [H]", "enthalpy_of_homolysis_kj_per_mol": 453.4}
{"bond": "C-H", "radicals_formed": "[C](=CC1CC1)C1CCC1 + [H]", "enthalpy_of_homolysis_kj_per_mol": 451.7}
{"bond": "C-H", "radicals_formed": "[C](=CC1CCC1)C1CC1 + [H]", "enthalpy_of_homolysis_kj_per_mol": 447.2}
{"bond": "C-C", "radicals_formed": "[CH]=CC1CC1 + [CH]1CCC1", "enthalpy_of_homolysis_kj_per_mol": 424.6}
{"bond": "C-H", "radicals_formed": "[CH]1CCC1C=CC1CC1 + [H]", "enthalpy_of_homolysis_kj_per_mol": 421.3}
{"bond": "C-H", "radicals_formed": "[CH]1CC(C=CC2CC2)C1 + [H]", "enthalpy_of_homolysis_kj_per_mol": 419.6}
{"bond": "C-H", "radicals_formed": "C(=CC1CCC1)[C]1CC1 + [H]", "enthalpy_of_homolysis_kj_per_mol": 394.7}
{"bond": "C-H", "radicals_formed": "C(=CC1CC1)[C]1CCC1 + [H]", "enthalpy_of_homolysis_kj_per_mol": 353.2}

### C(=CC1CC1)Oc1ccccc1

{"bond": "C-C", "radicals_formed": "[CH]=COc1ccccc1 + [CH]1CC1", "enthalpy_of_homolysis_kj_per_mol": 476.0}
{"bond": "C-H", "radicals_formed": "[c]1ccc(OC=CC2CC2)cc1 + [H]", "enthalpy_of_homolysis_kj_per_mol": 475.2}
{"bond": "C-H", "radicals_formed": "[c]1ccccc1OC=CC1CC1 + [H]", "enthalpy_of_homolysis_kj_per_mol": 473.4}
{"bond": "C-H", "radicals_formed": "[c]1cccc(OC=CC2CC2)c1 + [H]", "enthalpy_of_homolysis_kj_per_mol": 470.6}
{"bond": "C-H", "radicals_formed": "[C](=COc1ccccc1)C1CC1 + [H]", "enthalpy_of_homolysis_kj_per_mol": 462.8}
{"bond": "C-H", "radicals_formed": "[C](=CC1CC1)Oc1ccccc1 + [H]", "enthalpy_of_homolysis_kj_per_mol": 457.6}
{"bond": "C-H", "radicals_formed": "[CH]1CC1C=COc1ccccc1 + [H]", "enthalpy_of_homolysis_kj_per_mol": 457.1}
{"bond": "C-H", "radicals_formed": "C(=C[C]1CC1)Oc1ccccc1 + [H]", "enthalpy_of_homolysis_kj_per_mol": 399.5}
{"bond": "C-O", "radicals_formed": "[CH]=CC1CC1 + [O]c1ccccc1", "enthalpy_of_homolysis_kj_per_mol": 333.9}
{"bond": "C-O", "radicals_formed": "[O]C=CC1CC1 + [c]1ccccc1", "enthalpy_of_homolysis_kj_per_mol": 309.1}

### C(=CC1CC1)c1ccncc1

{"bond": "C-C", "radicals_formed": "[CH]=CC1CC1 + [c]1ccncc1", "enthalpy_of_homolysis_kj_per_mol": 484.1}
{"bond": "C-H", "radicals_formed": "[c]1cnccc1C=CC1CC1 + [H]", "enthalpy_of_homolysis_kj_per_mol": 470.7}
{"bond": "C-C", "radicals_formed": "[CH]=Cc1ccncc1 + [CH]1CC1", "enthalpy_of_homolysis_kj_per_mol": 462.5}
{"bond": "C-H", "radicals_formed": "[CH]1CC1C=Cc1ccncc1 + [H]", "enthalpy_of_homolysis_kj_per_mol": 455.3}
{"bond": "C-H", "radicals_formed": "[c]1cc(C=CC2CC2)ccn1 + [H]", "enthalpy_of_homolysis_kj_per_mol": 449.6}
{"bond": "C-H", "radicals_formed": "[C](=Cc1ccncc1)C1CC1 + [H]", "enthalpy_of_homolysis_kj_per_mol": 444.6}
{"bond": "C-H", "radicals_formed": "[C](=CC1CC1)c1ccncc1 + [H]", "enthalpy_of_homolysis_kj_per_mol": 434.8}
{"bond": "C-H", "radicals_formed": "C(=Cc1ccncc1)[C]1CC1 + [H]", "enthalpy_of_homolysis_kj_per_mol": 377.4}